Calculated isomers (isolated molecules, 298.15 K)

C13H17N5O3 (±0.013 eV)

isomer	enthalpy above the lowest of these (eV)
CN(CN(C)c1ocnc1NO)c1ccccc1/C=N\O	0.182
CN(CN(C)c1ocnc1NO)c1ccccc1/C=N/O	0.000

C9H14O3 (±0.02 eV)

isomer	enthalpy above the lowest of these (eV)
C=CCC[C@H](CC=O)C(=O)OC	0.476
C=CC[C@H](CC=O)COC(C)=O	0.364
C=C(C)C[C@H](CC=O)C(=O)OC	0.351
O=CC[C@H](CC(=O)O)C1CCC1	0.210
CC(=O)CC[C@H](CC=O)C(C)=O	0.000

C11H13NO3S (±0.03 eV)

isomer	enthalpy above the lowest of these (eV)
CSC[C@H](CC=O)c1ccc([N+](=O)[O-])cc1	2.572
CS[C@H](CC=O)Cc1ccc([N+](=O)[O-])cc1	2.557
CC(=O)CCSCc1ccc([N+](=O)[O-])cc1	2.244
COc1ccc([C@H]2NC(=O)[C@@H]2[S@](C)=O)cc1	1.075
CS(=O)(=O)[C@H]1CC[C@@H](c2ccncc2)C1=O	0.000

C12H14FN3 (±0.03 eV)

isomer	enthalpy above the lowest of these (eV)
CN1C[C@H](F)[C@H]2[C@H](/N=N/c3ccccc3)[C@H]21	1.501
CC[C@H]1c2cnncc2C[C@H](CF)[C@@H]1C#N	0.000

C15H26N2O3 (±0.013 eV)

isomer	enthalpy above the lowest of these (eV)
O=C(OC1CCCCC1)[C@]12CCCO[C@H]1NCNCC2	0.167
O=C(OC1CCCCC1)[C@]12CCCO[C@@H]1NCNCC2	0.000

C8H9NOS (±0.009 eV)

isomer	enthalpy above the lowest of these (eV)
S/C=N\COc1ccccc1	0.070
S/C=N/COc1ccccc1	0.000